Electron affinities of radicals, computed (gas phase, 298.15 K, machine-learned potential, ±0.5 kcal/mol)

radical,anion,electron affinity (kcal/mol)
CC(C)CO[CH]S(C)(=O)=O,CC(C)CO[CH-]S(C)(=O)=O,42.0
[CH2]S(=O)(=O)COCC(C)C,[CH2-]S(=O)(=O)COCC(C)C,54.2